Calculated geometry (gas phase, Å, at the energy minimum)

31
C11H20
H -0.628 3.318 -0.308
C 1.084 -0.318 -1.355
H 1.046 -2.556 -1.515
C 1.215 -0.006 1.171
H 0.916 0.362 -2.187
C 0.287 -0.012 -0.052
H -1.022 1.073 -2.298
H -1.394 -1.554 -0.133
H 2.374 -1.758 0.640
C -1.627 1.177 1.091
H 0.455 -3.280 0.854
H -2.392 1.945 0.968
C 1.607 -1.473 1.363
H 2.159 -0.380 -1.185
H -1.086 1.398 2.010
H 2.004 -1.680 2.356
C 0.386 -1.690 -1.470
C -0.309 -1.467 -0.108
H -2.178 0.120 -1.364
H 0.682 0.337 2.059
C -0.707 1.160 -0.133
H 2.077 0.647 1.026
H 0.655 2.641 0.695
H -0.358 -2.148 1.934
H -2.134 0.218 1.215
H -0.315 -1.745 -2.302
C -1.598 1.043 -1.374
H 0.737 2.492 -1.062
C 0.062 2.479 -0.205
H -2.302 1.876 -1.400
C 0.305 -2.221 1.068

Structure: CC(C)(C)[C@@]12CCC[C@@H]1CC2

31
C11H20
H 0.045 -0.368 2.810
C -1.257 1.222 1.043
C 1.299 0.977 -1.751
H 2.229 -1.104 -0.157
H 1.026 -1.789 2.466
C 1.258 1.290 -0.202
C -1.028 -1.761 0.709
H -1.505 0.769 2.000
H 0.953 -1.781 -1.174
H -1.450 -1.891 -0.287
H 2.161 0.943 0.298
H -0.423 0.939 -3.142
H -0.759 2.054 -1.058
H -2.647 -0.090 -0.089
C -0.122 0.477 -2.203
C 1.268 -1.614 -0.147
H -1.155 2.299 1.172
H 1.671 -0.178 2.157
H -0.740 -2.747 1.077
H 1.190 2.367 -0.044
H 1.427 -2.593 0.308
H -2.955 1.624 -0.417
C -2.192 0.890 -0.169
H -0.155 -0.603 -2.331
H 1.556 1.882 -2.300
H 2.065 0.239 -1.980
C 0.769 -0.789 2.114
C -0.890 0.964 -0.994
H -1.803 -1.380 1.371
C 0.214 -0.864 0.684
C -0.049 0.616 0.236

Structure: CC(C)(C)[C@@]12CCC[C@H]1CC2

56
C18H33NO3S
N 0.007 -5.518 -0.122
H -0.093 -0.790 -2.279
C 1.077 -4.951 0.709
H -0.248 3.740 -1.368
C 0.165 2.735 -1.274
H 1.614 1.491 1.811
H -0.978 -2.495 -1.277
H 1.914 -4.663 0.072
H 0.564 -3.339 -1.461
H -1.191 4.641 0.819
H -1.027 1.587 -2.689
H 0.027 4.843 2.076
C -2.509 0.739 0.020
C -0.260 0.569 0.096
C -0.496 2.106 -0.033
H 0.518 4.771 0.391
C 0.173 -2.615 0.544
C 0.972 -0.037 -0.572
H 1.440 -5.730 1.377
C -0.026 2.844 1.272
C 0.625 -3.734 1.506
H -1.902 2.669 2.400
S 1.540 -1.467 0.376
C -0.291 -3.188 -0.799
H 0.042 2.771 -3.404
H -0.470 2.966 3.372
C 1.010 0.939 -2.909
O 2.589 -2.106 -0.373
H -3.388 0.461 -0.556
H 0.938 0.652 -3.960
H 1.653 -1.024 -2.334
H -2.703 0.551 1.082
O -1.426 -0.067 -0.422
C 0.865 -0.320 -2.067
H -2.283 2.471 -1.227
C -2.038 2.167 -0.211
H 1.825 0.625 -0.387
H -2.512 2.874 0.464
H 1.744 3.116 2.467
C 1.445 2.544 1.587
H -1.786 -4.377 0.162
H -0.624 -2.023 0.995
C -0.845 2.426 2.501
H 2.011 1.357 -2.768
C -0.026 2.019 -2.616
H -1.436 -4.872 -1.491
H -0.464 -6.250 0.389
H 2.108 2.838 0.773
H -0.757 1.364 2.726
C -0.180 4.362 1.120
H 1.237 2.867 -1.109
H 1.415 -3.379 2.167
H -0.196 0.339 1.164
C -0.976 -4.526 -0.566
O 1.833 -0.969 1.697
H -0.222 -4.004 2.139

Structure: CC(C)(C)[C@@]12CCCC[C@H](S(=O)(=O)C3CCNCC3)[C@@H]1OCC2

53
C17H34SSi
H 0.686 4.415 1.099
C -2.732 2.470 1.241
H 2.551 1.836 2.092
C 2.608 1.229 1.186
H -3.205 3.455 1.254
C -1.175 3.245 -1.286
C 2.102 -1.131 0.344
H -3.402 -0.835 0.926
H 1.661 -4.131 -2.010
H -2.224 0.610 -0.626
H 0.037 0.240 -1.334
H 3.596 1.402 0.753
H 1.792 1.301 -0.799
H -0.935 4.839 1.636
H 1.729 -3.934 -0.261
H -0.192 3.433 -1.719
H -0.760 -3.885 -0.690
H 1.727 -0.868 -2.524
H 1.571 2.759 0.111
H 0.014 -1.014 -2.935
C 0.615 -1.383 -0.057
C -0.224 -0.078 -0.323
H -1.744 4.175 -1.338
C -2.311 -0.814 0.982
C 0.128 1.148 0.561
H 3.373 -0.609 1.979
H 2.647 -0.776 -0.535
H -2.005 -1.029 -1.124
H -0.459 -3.830 -2.422
H -3.397 1.792 0.709
H 0.129 0.844 1.614
C -1.739 -0.323 -0.341
C 1.541 1.672 0.197
S -0.003 -2.265 1.437
H -2.168 -2.930 0.592
C -0.232 4.011 1.525
H 2.773 -2.964 -1.318
H 1.684 -0.368 2.315
H -1.514 -2.641 -1.696
H -1.680 2.512 -1.916
C 0.652 -2.361 -1.328
C -1.806 -2.203 1.317
H -2.042 -0.130 1.787
H -2.668 2.132 2.277
H 1.146 -2.267 -3.421
C -0.608 -3.214 -1.534
C 0.897 -1.570 -2.620
H -0.000 3.644 2.527
H 2.512 -2.112 0.570
H -2.146 -2.518 2.304
Si -1.023 2.660 0.488
C 1.782 -3.400 -1.210
C 2.442 -0.242 1.544

Structure: CC(C)(C)[C@@]12CCCC[C@@H]([Si](C)(C)C)[C@@H]1CCCS2

53
C17H34SSi
H 1.305 2.974 2.892
H 0.108 2.273 -3.073
H 0.964 1.409 -4.345
H -2.521 1.375 -1.915
H 2.999 -0.040 3.102
H 0.542 -0.769 4.411
H 1.248 2.021 4.374
H -0.778 -2.747 -2.917
H 2.709 -0.743 1.517
H -3.903 0.511 -1.315
H -2.299 -1.181 -0.289
H -0.571 1.589 -1.129
H 2.554 2.050 -2.558
H 2.223 -1.300 -1.091
C 2.554 0.149 2.123
H -1.674 -3.116 -1.435
H -2.014 -0.168 1.431
C -0.553 -0.462 -1.381
H 1.906 -2.999 -1.389
H 2.140 0.514 -0.364
C 1.555 -1.988 -1.603
C 0.764 2.180 3.409
H -1.054 -0.448 3.746
C 0.001 0.795 -0.641
H -0.248 2.541 3.602
H -2.520 2.522 0.091
C 0.105 -1.868 -1.123
H -3.762 1.471 0.721
C 1.467 1.167 -0.912
H 1.604 2.163 -0.479
C -2.775 1.472 0.255
C -0.309 1.063 0.867
H -0.139 -3.909 -1.758
H 0.431 -3.230 0.513
C 1.871 1.215 -2.392
H -0.153 2.153 0.908
H 3.107 0.969 1.664
C -0.681 -2.967 -1.854
C -2.088 -0.582 -1.175
S -0.429 -0.076 -3.208
H 1.630 -1.824 -2.675
C 0.665 1.363 -3.299
H -1.948 1.378 2.220
C -0.029 -0.711 3.482
Si 0.753 0.602 2.394
H -0.040 -1.705 3.039
C -2.857 0.733 -1.100
H -2.485 -1.148 -2.017
H 2.403 0.309 -2.676
H 0.792 -1.560 0.908
H -0.885 -2.104 0.821
C 0.100 -2.200 0.368
C -1.785 0.884 1.257

Structure: CC(C)(C)[C@@]12CCCC[C@@H]([Si](C)(C)C)[C@H]1CCCS2

53
C17H34SSi
C 2.024 -0.119 -1.189
H 0.642 4.189 -1.713
H 0.769 0.725 3.225
H -2.960 0.024 0.040
C -1.248 -2.656 2.657
C -2.379 -0.896 -0.081
C -0.059 3.138 0.035
C -0.948 -0.642 0.440
H 2.204 -1.509 -2.884
H 2.659 1.395 0.286
C -0.402 0.650 -0.240
C -2.443 0.108 3.071
C -1.676 -0.505 -2.555
H 1.730 -1.007 0.785
H 1.892 3.286 -0.872
H -2.016 0.532 -2.542
S 0.588 1.972 -2.422
Si -0.996 -0.827 2.331
C 2.985 0.948 -0.648
C 0.550 0.401 -1.448
H -2.033 -2.374 -1.588
H -3.383 -0.167 2.590
C -2.434 -1.356 -1.536
H -2.533 -0.136 4.132
H 1.468 -2.142 -0.547
H -1.279 1.078 -0.732
H -2.174 -3.036 2.224
H 1.437 -0.880 2.923
H 0.407 -0.605 4.318
C -0.151 -0.575 -2.429
H 0.283 -0.416 -3.417
H 0.994 1.607 1.156
C 2.065 -1.296 -0.209
H 3.714 -0.811 -2.322
H -3.481 -1.423 -1.840
H -0.355 -1.503 0.126
C 0.013 1.774 0.715
H 3.951 0.476 -0.462
H 0.115 -1.598 -2.149
H -2.332 1.190 2.991
H -0.423 -3.240 2.245
H -1.092 3.312 -0.275
H 3.140 1.735 -1.383
H 3.097 -1.641 -0.124
H 0.202 3.924 0.748
C 2.660 -0.597 -2.504
C 0.554 -0.341 3.268
C 0.848 3.262 -1.177
H -0.695 1.787 1.546
H -1.283 -2.847 3.731
H -1.931 -0.888 -3.545
H -2.887 -1.654 0.523
H 2.602 0.174 -3.272

Structure: CC(C)(C)[C@@]12CCCC[C@H]([Si](C)(C)C)[C@H]1CCCS2